Calculated bonds broken and formed (isolated molecules, 298.15 K, bond dissociation enthalpies in kJ/mol, from a machine-learned potential, ±3 kJ/mol):

O=CN(C1CCCOC1)S(=O)(=O)c1c(C(=O)O)cccc1[N+](=O)[O-] + F → O=CF + O=C(O)c1cccc([N+](=O)[O-])c1S(=O)(=O)NC1CCCOC1: ΔH 0.4 kJ/mol
  broken: C-N in O=CN(C1CCCOC1)S(=O)(=O)c1c(C(=O)O)cccc1[N+](=O)[O-] 376.1, F-H in F 570.3
  formed: C-F in O=CF 504.0, N-H in O=C(O)c1cccc([N+](=O)[O-])c1S(=O)(=O)NC1CCCOC1 442.0

COCOC(=O)CC(F)(F)F + C → COCOC + O=CCC(F)(F)F: ΔH 118.5 kJ/mol
  broken: O-C in COCOC(=O)CC(F)(F)F 404.7, C-H in C 438.0
  formed: O-C in COCOC 347.7, C-H in O=CCC(F)(F)F 376.5

C#Cc1cccc(OCS)c1 + F → C#Cc1cccc(F)c1 + OCS: ΔH 20.4 kJ/mol
  broken: C-O in C#Cc1cccc(OCS)c1 420.3, F-H in F 570.3
  formed: C-F in C#Cc1cccc(F)c1 528.4, O-H in OCS 441.8

Cc1cn(C(=O)OC2CCC3CCNCNC3(NN)C2)cn1 + ClCl → Cc1cn(C(=O)OC2CC3(NN)NCNCCC3CC2Cl)cn1 + Cl: ΔH -117.1 kJ/mol
  broken: C-H in Cc1cn(C(=O)OC2CCC3CCNCNC3(NN)C2)cn1 420.5, Cl-Cl in ClCl 242.0
  formed: C-Cl in Cc1cn(C(=O)OC2CC3(NN)NCNCCC3CC2Cl)cn1 348.5, H-Cl in Cl 431.1

CC(=O)Oc1cccc(C=CCF)c1 + F → FCF + C=Cc1cccc(OC(C)=O)c1: ΔH 33.4 kJ/mol
  broken: C-C in CC(=O)Oc1cccc(C=CCF)c1 428.2, F-H in F 570.3
  formed: C-F in FCF 500.5, C-H in C=Cc1cccc(OC(C)=O)c1 464.6